Reaction thermochemistry, computed (gas phase, 298.15 K, machine-learned potential, ±3 kJ/mol):

reaction,ΔH (kJ/mol)
N#Cc1ccc(CN)cn1 + O[N+](=O)[O-] → N#Cc1ncc(CN)cc1[N+](=O)[O-] + O,-91
N#Cc1ccc(CN)cn1 + O → NCc1ccc(C(N)=O)nc1,-101
N#Cc1ccc(CN)nc1 + C → C#N + Cc1ccc(CN)nc1,33
N#Cc1ccc(CN)nc1 + ClCl → N#Cc1cnc(CN)c(Cl)c1 + Cl,-114
N#Cc1ccc(CO)cn1 + C → CO + Cc1ccc(C#N)nc1,16
N#Cc1ccc(CO)cn1 + O[N+](=O)[O-] → N#Cc1cc([N+](=O)[O-])c(CO)cn1 + O,-104